Calculated bonds broken and formed (isolated molecules, 298.15 K, bond dissociation enthalpies in kcal/mol, ±0.5 kcal/mol)

OCC=NCc1ccccc1 + Cl -> OCC=NCCl + c1ccccc1; broken C-C in OCC=NCc1ccccc1 91.2, Cl-H in Cl 103.0; formed C-Cl in OCC=NCCl 71.9, C-H in c1ccccc1 112.6; ΔH 194.2 - 184.5 = 9.7 kcal/mol

CC1OC1CC#N + BrBr -> CC1OC1Br + N#CCBr; broken C-C in CC1OC1CC#N 88.4, Br-Br in BrBr 46.0; formed C-Br in CC1OC1Br 74.5, C-Br in N#CCBr 58.0; ΔH 134.4 - 132.5 = 1.9 kcal/mol